# Bond lengths and angles, computed (isolated molecules, atoms numbered as in the SMILES, hydrogens last)

## FC(F)[C@H]1C[C@@H](/N=C/[C@@H]2CCc3cnncc32)C1

bond	length (Å)
F1-C2	1.361
C2-F3	1.361
C2-C4	1.494
C4-C5	1.543
C5-C6	1.543
C6-N7	1.442
N7=C8	1.268
C8-C9	1.507
C9-C10	1.540
C10-C11	1.541
C11-C12	1.503
C12:C13	1.389
C13:N14	1.336
N14:N15	1.331
N15:C16	1.335
C16:C17	1.388
C6-C18	1.542
C18-C4	1.543
C17-C9	1.513
C17:C12	1.380

angle	value (degrees)
F1-C2-F3	107.0
F1-C2-C4	110.4
F3-C2-C4	110.3
C2-C4-C5	117.0
C2-C4-C18	117.0
C5-C4-C18	88.2
C4-C5-C6	88.3
C5-C6-N7	116.0
C5-C6-C18	88.2
N7-C6-C18	116.2
C6-N7-C8	117.4
N7-C8-C9	122.5
C8-C9-C10	113.8
C8-C9-C17	108.3

## FC(F)[C@H]1C[C@H](/N=C\[C@@H]2CCc3cnncc32)C1

bond	length (Å)
F1-C2	1.366
C2-F3	1.360
C2-C4	1.499
C4-C5	1.547
C5-C6	1.541
C6-N7	1.449
N7=C8	1.271
C8-C9	1.505
C9-C10	1.547
C10-C11	1.541
C11-C12	1.503
C12:C13	1.389
C13:N14	1.335
N14:N15	1.331
N15:C16	1.335
C16:C17	1.388
C6-C18	1.549
C18-C4	1.546
C17-C9	1.511
C17:C12	1.380

angle	value (degrees)
F1-C2-F3	106.5
F1-C2-C4	111.0
F3-C2-C4	110.3
C2-C4-C5	113.7
C2-C4-C18	113.9
C5-C4-C18	88.8
C4-C5-C6	89.3
C5-C6-N7	115.3
C5-C6-C18	88.9
N7-C6-C18	116.6
C6-N7-C8	119.0
N7-C8-C9	128.9
C8-C9-C10	112.8
C8-C9-C17	112.7

## FC(F)[C@@H]1C[C@H](/N=C\c2ccno2)[C@H](Nc2ncco2)C1

bond	length (Å)
F1-C2	1.363
C2-F3	1.362
C2-C4	1.505
C4-C5	1.545
C5-C6	1.527
C6-N7	1.449
N7=C8	1.274
C8-C9	1.467
C9:C10	1.363
C10:C11	1.417
C11:N12	1.308
N12:O13	1.382
C6-C14	1.543
C14-N15	1.444
N15-C16	1.359
C16:N17	1.297
N17:C18	1.398
C18:C19	1.344
C19:O20	1.382
C14-C21	1.528
C21-C4	1.541
O13:C9	1.354
O20:C16	1.347

angle	value (degrees)
F1-C2-F3	106.6
F1-C2-C4	109.7
F3-C2-C4	110.2
C2-C4-C5	111.9
C2-C4-C21	110.9
C5-C4-C21	105.9
C4-C5-C6	105.5
C5-C6-N7	108.4
C5-C6-C14	101.2
N7-C6-C14	108.2
C6-N7-C8	121.8
N7-C8-C9	130.7
C8-C9-C10	138.4
C8-C9-O13	112.2